Computed proton affinities (isolated molecules, 298.15 K, machine-learned potential, ±1.8 kJ/mol)

CN=NCC(C)=O

| ion formed | atom | proton affinity (kJ/mol) |
| --- | --- | --- |
| CN=NCC(C)=[OH+] | O | 847 |

CN=NCC(N)=O

| ion formed | atom | proton affinity (kJ/mol) |
| --- | --- | --- |
| CN=NCC(N)=[OH+] | O | 896 |